Isomers (calculated, gas phase, 298.15 K):

**C6H6N2O3 (±0.5 kcal/mol)**

isomer	ΔH relative to the lowest isomer listed (kcal/mol)
O=[N+]([O-])c1ccc([C@@H]2CO2)[nH]1	124.3
CC(=O)c1ccc([N+](=O)[O-])[nH]1	91.9
COc1ccnc(C(=O)O)n1	25.2
COc1nccc(C(=O)O)n1	23.2
CC(=O)Oc1nccc(O)n1	17.0
NC(=O)c1ccc(C(=O)O)[nH]1	0.0

**C7H9NS2 (±0.2 kcal/mol)**

isomer	ΔH relative to the lowest isomer listed (kcal/mol)
CS/C=N\Cc1cccs1	2.1
CS/C=N/Cc1cccs1	0.0

**C5H8F2N4 (±0.5 kcal/mol)**

isomer	ΔH relative to the lowest isomer listed (kcal/mol)
C[C@@H](CC(F)F)c1nn[nH]n1	27.5
CN(C)c1ncn(C(F)F)n1	19.6
CNC(F)(F)c1nc(N)c[nH]1	0.0

**C9H16FN5OS2 (±0.3 kcal/mol)**

isomer	ΔH relative to the lowest isomer listed (kcal/mol)
CC(C)ON[C@@H]1C[C@H](Nc2nnsn2)SC[C@@H]1F	2.4
CC(C)ON[C@@H]1C[C@H](Nc2nnsn2)SC[C@H]1F	1.0
CC(C)ON[C@@H]1C[C@@H](Nc2nnsn2)SC[C@@H]1F	0.7
CC(C)ON[C@@H]1C[C@@H](Nc2nnsn2)SC[C@H]1F	0.0

**C15H17BN4O3 (±1 kcal/mol)**

isomer	ΔH relative to the lowest isomer listed (kcal/mol)
C#Cc1nccc2nccc(N(B(O)O)[C@@H](NO)C3CCC3)c12	42.3
C#C[C@@H](B(O)O)[C@H](c1ccc(C)[nH]1)[C@@]1(N)Cc2ccnnc2O1	22.0
C=Cc1ccc(OCC)nc1/C(=C/C=C/c1nnc[nH]1)B(O)O	0.0

**C12H13NO (±0.2 kcal/mol)**

isomer	ΔH relative to the lowest isomer listed (kcal/mol)
C#CC[N@@]1C[C@H]1c1ccc(OC)cc1	3.2
C#CC[N@@]1C[C@@H]1c1ccc(OC)cc1	0.0